# Reaction energies, computed (gas phase, 298.15 K, ±3 kJ/mol)

| reaction | type | heat of reaction (kJ/mol) |
| --- | --- | --- |
| CC(=O)NC1CCCC(C2CC2)O1 + O -> CC(=O)O + NC1CCCC(C2CC2)O1 | hydrolysis of the C(=O)-N bond | 8.1 |
| CC(=O)NC1CCCC(C2CC2)O1 + ClCl -> CC(=O)NC1CCCC(Cl)(C2CC2)O1 + Cl | chlorination of a saturated carbon | -142.1 |
| CC(=O)NC1CCCC(C2CC2)O1 + [H][H] -> CC(=O)NC1CCCC(C(C)C)O1 | opening of the three-membered ring with hydrogen | -158.2 |
| CC(=O)NC1CCCC(C2CC2)O1 + [H][H] -> CCCC1CCCC(NC(C)=O)O1 | opening of the three-membered ring with hydrogen | -152.5 |